Distorted molecules, computed forces (kcal/mol/Å, ±0.2) and positions (Å). Atoms in the order of the SMILES, hydrogens last

O=[N+]([O-])[C@@H]1C=C[C@@H](C2CCC2)C=C1

Energy above the relaxed shape: 96.1 kcal/mol

atom,Fx (kcal/mol/Å),Fy (kcal/mol/Å),Fz (kcal/mol/Å),x (Å),y (Å),z (Å)
O1,12.1,-101.2,-1.3,2.093,-0.861,-3.393
N2,30.6,163.5,-56.1,1.973,0.282,-3.430
O3,-42.5,-66.8,73.8,2.503,1.105,-4.373
C4,-82.3,102.8,-70.8,1.192,0.983,-2.319
C5,35.3,36.6,-140.0,1.829,0.993,-1.012
C6,30.9,-33.9,184.6,1.359,0.334,-0.075
C7,-29.3,-37.7,-5.9,0.106,-0.300,0.061
C8,-0.5,24.3,46.0,-0.723,0.025,1.249
C9,119.2,22.4,91.2,-2.012,-0.803,1.533
C10,-12.1,-107.8,-10.4,-1.603,-0.561,3.105
C11,-127.1,-67.1,-146.4,-0.147,-0.346,2.795
C12,-78.8,10.8,-95.6,-0.657,-0.244,-1.155
C13,-8.5,-59.9,41.3,-0.256,0.480,-2.296
H14,12.7,-72.2,27.8,1.111,2.154,-2.779
H15,49.7,20.7,22.9,2.761,1.406,-1.161
H16,-16.3,1.4,-26.5,1.972,0.303,0.886
H17,12.7,-38.8,2.6,0.296,-1.329,0.214
H18,-4.0,-5.3,7.0,-0.945,1.103,1.204
H19,0.5,-43.3,-14.1,-1.808,-1.803,1.338
H20,-87.3,30.1,-32.2,-2.849,-0.446,1.146
H21,-3.1,38.7,-28.8,-1.774,-1.462,3.829
H22,-28.9,49.1,23.9,-2.030,0.291,3.469
H23,89.4,133.9,78.0,0.216,0.450,3.131
H24,41.7,-46.3,10.1,0.370,-1.201,2.581
H25,67.0,41.8,-4.5,-1.746,-0.830,-1.138
H26,19.2,4.3,23.2,-0.889,0.468,-3.221

COCCO/C=C\CO

Energy above the relaxed shape: 8.5 kcal/mol

atom,Fx (kcal/mol/Å),Fy (kcal/mol/Å),Fz (kcal/mol/Å),x (Å),y (Å),z (Å)
C1,0.1,0.7,-0.4,-0.192,1.613,-1.481
O2,-0.2,-0.4,0.4,0.790,1.083,-0.613
C3,0.5,0.8,-0.1,0.691,1.558,0.714
C4,-0.4,-0.6,-3.0,-0.493,1.003,1.484
O5,32.4,6.1,23.5,-0.425,-0.412,1.557
C6,-135.8,73.6,19.0,-1.055,-1.087,0.602
C7,49.4,-56.5,-38.0,-0.643,-2.013,-0.172
C8,2.9,-5.5,-5.3,0.813,-2.367,-0.177
O9,0.9,0.0,0.0,1.498,-1.697,-1.228
H10,0.1,0.1,0.3,0.035,1.246,-2.477
H11,-0.3,-0.2,0.0,-1.196,1.285,-1.208
H12,-0.1,-0.5,0.0,-0.156,2.707,-1.479
H13,-0.2,-0.6,0.2,0.644,2.655,0.721
H14,-0.1,0.1,-0.2,1.609,1.245,1.208
H15,0.0,-1.7,-0.2,-0.449,1.386,2.504
H16,-0.7,-1.5,-0.4,-1.444,1.313,1.046
H17,51.1,-16.4,1.2,-2.198,-0.747,0.530
H18,-1.2,3.8,3.2,-1.302,-2.496,-0.880
H19,1.5,-0.7,0.0,0.949,-3.430,-0.357
H20,0.0,-0.2,-0.1,1.257,-2.125,0.790
H21,0.0,-0.3,-0.2,1.369,-0.752,-1.077

CCCC(=O)CCCO

Energy above the relaxed shape: 112.4 kcal/mol

atom,Fx (kcal/mol/Å),Fy (kcal/mol/Å),Fz (kcal/mol/Å),x (Å),y (Å),z (Å)
C1,-125.2,-56.6,-109.2,-2.303,0.389,2.280
C2,-52.1,122.5,-44.1,-1.425,1.346,1.639
C3,4.9,124.7,117.9,-0.076,0.882,1.164
C4,166.1,-74.4,-35.8,-0.165,0.021,0.088
O5,-139.0,-6.6,-77.3,-1.021,-0.167,-0.653
C6,-39.2,-13.6,179.8,1.157,-0.746,-0.238
C7,-66.5,0.7,-189.5,1.384,-1.509,-1.335
C8,71.5,-18.7,180.8,1.766,-0.559,-2.713
O9,-138.2,67.9,-28.8,1.064,0.535,-2.646
H10,48.8,-5.2,-10.3,-3.396,0.755,2.489
H11,25.5,61.6,60.9,-2.579,-0.604,1.450
H12,34.8,-41.3,78.5,-1.957,0.055,3.152
H13,8.7,-45.6,-36.2,-1.372,2.300,2.367
H14,34.2,-27.5,56.2,-2.019,1.820,0.655
H15,3.4,-7.0,-45.4,0.419,0.595,2.157
H16,-8.4,-54.2,8.7,0.411,1.911,0.830
H17,-2.9,27.1,-37.3,1.208,-1.451,0.736
H18,70.4,70.1,26.1,1.974,-0.195,-0.089
H19,51.5,-51.8,19.5,2.019,-2.293,-1.416
H20,1.1,-7.8,-9.3,0.399,-1.916,-1.613
H21,-12.3,-66.9,-105.7,1.737,-1.182,-3.462
H22,5.2,-18.3,-7.1,2.780,-0.172,-2.529
H23,58.0,20.9,7.5,0.068,0.284,-2.731

C=CC/C=C\C=N\CF

Energy above the relaxed shape: 129.8 kcal/mol

atom,Fx (kcal/mol/Å),Fy (kcal/mol/Å),Fz (kcal/mol/Å),x (Å),y (Å),z (Å)
C1,0.8,46.0,-7.5,-0.245,3.444,1.449
C2,-4.1,80.4,-92.0,-0.154,2.111,1.202
C3,162.9,-7.7,26.2,0.234,1.482,-0.138
C4,-52.3,361.5,55.1,-0.489,0.669,-1.128
C5,126.3,-292.6,75.0,-0.944,-0.422,-1.216
C6,-135.5,-88.8,-64.0,0.061,-1.586,-0.685
N7,14.5,189.3,47.4,-0.338,-2.943,-0.937
C8,132.5,4.4,-78.5,0.438,-3.840,-0.272
F9,-26.8,17.9,0.4,1.590,-3.444,0.522
H10,30.4,-31.2,-47.0,-0.738,3.903,2.423
H11,-16.4,-46.5,37.9,0.113,4.274,0.679
H12,-46.5,-75.3,80.0,-0.629,1.546,1.841
H13,-32.6,3.8,4.1,1.219,0.907,0.123
H14,-23.2,5.7,-10.5,0.855,2.255,-0.627
H15,33.1,-26.3,-23.0,-1.362,1.454,-1.338
H16,-127.8,-54.3,-91.6,-1.620,-0.822,-1.738
H17,31.7,-2.7,22.6,0.874,-1.274,-0.114
H18,-47.1,-58.0,42.1,-0.032,-4.486,0.329
H19,-19.9,-25.6,23.2,1.039,-4.225,-1.149

CN(/C=C/[N+](=O)[O-])CC=O

Energy above the relaxed shape: 44.2 kcal/mol

atom,Fx (kcal/mol/Å),Fy (kcal/mol/Å),Fz (kcal/mol/Å),x (Å),y (Å),z (Å)
C1,0.3,-1.7,0.4,0.902,-1.430,-0.234
N2,-3.5,5.4,1.8,0.067,-0.303,-0.593
C3,24.9,-10.0,-25.8,-0.834,0.159,0.301
C4,32.4,6.9,-58.8,-1.122,-0.406,1.491
N5,22.0,-216.6,258.9,-2.117,0.277,2.074
O6,-97.2,178.7,-93.4,-2.768,1.154,1.881
O7,29.4,30.6,-86.1,-2.383,-0.382,3.366
C8,0.4,0.2,-2.3,0.492,0.548,-1.668
C9,1.1,0.4,1.8,1.732,1.362,-1.359
O10,-1.0,-0.1,-1.4,2.300,1.331,-0.298
H11,-0.4,0.1,0.4,1.498,-1.719,-1.096
H12,0.0,0.2,-0.3,1.571,-1.182,0.591
H13,0.4,0.3,-0.2,0.272,-2.272,0.051
H14,0.6,0.8,-2.0,-1.389,1.044,0.018
H15,-9.2,5.1,7.1,-0.656,-1.261,1.944
H16,0.3,-0.1,-0.1,-0.312,1.239,-1.932
H17,-0.1,0.0,-0.1,0.698,-0.046,-2.563
H18,-0.2,-0.2,0.1,2.094,1.996,-2.189

CS(=O)(=O)/C(O)=C/C(=O)CO

Energy above the relaxed shape: 84.1 kcal/mol

atom,Fx (kcal/mol/Å),Fy (kcal/mol/Å),Fz (kcal/mol/Å),x (Å),y (Å),z (Å)
C1,-73.5,-35.0,19.1,0.136,-0.548,-3.218
S2,94.7,411.5,-79.8,-1.191,-0.749,-1.919
O3,-51.9,-307.7,93.2,-1.335,-1.946,-1.451
O4,5.7,-48.4,-3.7,-2.217,0.235,-2.234
C5,6.1,80.7,-130.2,-0.264,0.185,-0.571
O6,-51.4,-95.5,-21.1,0.286,1.429,-1.046
C7,50.4,19.0,90.5,-0.240,-0.276,0.622
C8,-14.9,139.8,-100.5,0.482,0.435,1.710
O9,-28.2,-132.2,53.8,0.910,1.706,1.423
C10,-94.7,-37.7,1.8,0.498,-0.126,3.028
O11,105.6,150.7,42.5,1.085,0.558,3.947
H12,15.5,-1.2,-21.1,-0.481,-1.046,-3.963
H13,20.6,0.1,-3.3,0.905,-1.194,-2.857
H14,4.8,1.7,7.5,0.294,0.491,-3.452
H15,20.2,24.8,45.4,0.575,1.836,-0.255
H16,-19.9,-44.6,14.6,-0.620,-1.221,0.763
H17,-5.8,-33.6,4.0,0.980,-1.070,2.891
H18,35.5,-27.0,-50.6,-0.613,-0.137,3.510
H19,-18.7,-65.3,37.8,1.378,1.478,3.485

C=CCC(=O)O/N=C/C(C)=O

Energy above the relaxed shape: 64.7 kcal/mol

atom,Fx (kcal/mol/Å),Fy (kcal/mol/Å),Fz (kcal/mol/Å),x (Å),y (Å),z (Å)
C1,30.4,-257.9,-41.9,-1.570,-3.115,-2.667
C2,-137.2,139.6,8.1,-1.530,-1.929,-2.361
C3,188.3,49.0,-9.6,-0.499,-1.121,-1.981
C4,-154.4,-9.3,-42.2,-0.565,-0.387,-0.660
O5,66.1,-0.5,11.6,-1.707,-0.198,-0.217
O6,97.2,33.1,25.8,0.573,0.108,-0.340
N7,-251.9,-67.9,-30.3,0.619,0.912,0.810
C8,207.8,27.5,3.4,1.630,1.327,1.210
C9,-4.2,68.4,47.2,1.789,2.068,2.446
C10,3.4,3.9,-9.9,0.507,2.416,3.214
O11,-28.1,-28.2,-20.7,2.879,2.517,2.811
H12,47.3,46.9,17.5,-2.488,-3.799,-2.994
H13,-55.6,30.2,-12.8,-0.548,-3.751,-2.525
H14,11.0,-6.5,1.2,-2.496,-1.381,-2.429
H15,-29.6,-19.7,37.1,-0.125,-0.376,-2.821
H16,-26.4,9.9,8.2,0.484,-1.723,-1.993
H17,25.4,2.7,0.1,2.507,1.103,0.634
H18,22.3,-14.1,12.6,-0.278,2.905,2.568
H19,-4.3,-11.0,-10.5,0.776,3.071,4.061
H20,-7.3,3.9,5.2,0.111,1.456,3.545

O=CCO/C=C/C(F)(F)F

Energy above the relaxed shape: 15.7 kcal/mol

atom,Fx (kcal/mol/Å),Fy (kcal/mol/Å),Fz (kcal/mol/Å),x (Å),y (Å),z (Å)
O1,0.1,-0.2,0.2,-0.149,1.347,-3.757
C2,-0.4,0.4,-0.3,0.220,0.465,-3.026
C3,1.4,-2.2,-0.1,-0.036,0.499,-1.539
O4,3.2,-4.8,-3.5,0.536,-0.671,-0.985
C5,-41.9,69.9,19.4,0.412,-0.828,0.343
C6,120.0,-227.8,44.2,-0.245,0.116,1.160
C7,-12.7,28.7,-23.1,-0.250,-0.307,2.645
F8,-1.8,6.3,-11.1,0.349,-1.462,2.953
F9,2.8,-0.8,4.9,0.336,0.650,3.378
F10,-1.1,-3.4,3.8,-1.517,-0.391,3.076
H11,0.1,0.0,0.0,0.764,-0.420,-3.393
H12,0.4,0.0,0.7,0.420,1.397,-1.114
H13,-0.3,-0.4,0.4,-1.113,0.532,-1.357
H14,-2.8,3.3,5.4,0.874,-1.746,0.675
H15,-67.0,131.0,-41.0,-0.661,0.930,0.905